# Tautomers, computed (isolated molecules, 298.15 K, machine-learned potential, ±0.5 kcal/mol)

| tautomer A | tautomer B | ΔH (A to B) (kcal/mol) | ΔG (A to B) (kcal/mol) | B at equilibrium (%) |
| --- | --- | --- | --- | --- |
| C=CCNC(=O)CN | C=CCNC(O)C=N | 23.0 | 23.4 | <1 |
| C=CCNC(=O)CN | C=CCN=C(O)CN | 13.7 | 14.1 | <1 |
| C=CCNC(=O)CN | C=CCNC(O)=CN | 25.8 | 25.9 | <1 |
| CC#CC(N)C(=O)NCC1CCC1 | CC#CC(=N)C(O)NCC1CCC1 | 18.6 | 18.6 | <1 |
| CC#CC(N)C(=O)NCC1CCC1 | CC#CC(N)=C(O)NCC1CCC1 | 15.6 | 15.6 | <1 |
| CC#CC(N)C(=O)NCC1CCC1 | CC#CC(N)C(O)=NCC1CCC1 | 13.4 | 13.8 | <1 |
| CC#CCNC(=O)CN | CC#CCNC(O)=CN | 25.2 | 25.5 | <1 |
| CC#CCNC(=O)CN | CC#CCNC(O)C=N | 23.0 | 23.7 | <1 |
| CC#CCNC(=O)CN | CC#CCN=C(O)CN | 13.9 | 14.4 | <1 |
| CC(=O)C(N)C(=O)NCBr | C=C(O)C(=N)C(O)NCBr | 27.9 | 29.0 | <1 |
| CC(=O)C(N)C(=O)NCBr | CC(O)C(=N)C(O)=NCBr | 20.0 | 20.6 | <1 |
| CC(=O)C(N)C(=O)NCBr | CC(=O)C(=N)C(O)NCBr | 23.0 | 23.1 | <1 |
| CC(=O)C(N)C(=O)NCBr | CC(O)=C(N)C(O)=NCBr | 14.1 | 14.7 | <1 |
| CC(=O)C(N)C(=O)NCC#N | CC(O)C(=N)C(=O)NCC#N | 9.1 | 9.9 | <1 |
| CC(=O)C(N)C(=O)NCC#N | C=C(O)C(N)C(O)=NCC#N | 22.5 | 24.1 | <1 |
| CC(=O)C(N)C(=O)NCC#N | CC(O)C(=N)C(O)=NCC#N | 17.4 | 18.1 | <1 |
| CC(=O)C(N)C(=O)NCC#N | C=C(O)C(N)=C(O)NCC#N | 28.7 | 30.0 | <1 |
| CC(=O)C(N)C(=O)NCC(C)(C)C | C=C(O)C(N)=C(O)NCC(C)(C)C | 30.4 | 31.4 | <1 |
| CC(=O)C(N)C(=O)NCC(C)(C)C | CC(O)C(=N)C(O)=NCC(C)(C)C | 18.9 | 19.7 | <1 |
| CC(=O)C(N)C(=O)NCC(C)(C)C | CC(=O)C(=N)C(O)NCC(C)(C)C | 26.5 | 26.8 | <1 |
| CC(=O)C(N)C(=O)NCC(C)(C)C | C=C(O)C(=N)C(O)NCC(C)(C)C | 33.1 | 34.1 | <1 |
| CC(=O)C(N)C(=O)NCC(N)=O | CC(O)=C(N)C(O)=NCC(N)=O | 15.2 | 15.7 | <1 |
| CC(=O)C(N)C(=O)NCC(N)=O | C=C(O)C(N)C(=O)NCC(=N)O | 26.1 | 26.8 | <1 |
| CC(=O)C(N)C(=O)NCC(N)=O | C=C(O)C(N)C(O)=NCC(N)=O | 26.2 | 26.3 | <1 |
| CC(=O)C(N)C(=O)NCC(N)=O | CC(=O)C(N)C(O)=NCC(=N)O | 24.3 | 24.5 | <1 |
| CC(=O)C(N)C(=O)NCC1CC1 | CC(=O)C(=N)C(O)NCC1CC1 | 25.4 | 25.5 | <1 |
| CC(=O)C(N)C(=O)NCC1CC1 | CC(O)C(=N)C(O)=NCC1CC1 | 19.3 | 19.8 | <1 |
| CC(=O)C(N)C(=O)NCC1CC1 | CC(O)=C(N)C(O)=NCC1CC1 | 13.2 | 13.7 | <1 |
| CC(=O)C(N)C(=O)NCC1CC1 | C=C(O)C(N)C(=O)NCC1CC1 | 11.0 | 11.5 | <1 |